Electron affinities of radicals, calculated (isolated molecules, 298.15 K, ±2 kJ/mol)

radical	anion	electron affinity (kJ/mol)
CCC1C[C](C(=O)OC)CO1	CCC1C[C-](C(=O)OC)CO1	155.3
N#CC1=N[N]CC1	N#CC1=N[N-]CC1	218.5